Electron affinities of radicals, computed (isolated molecules, 298.15 K, from a machine-learned potential, ±0.5 kcal/mol):

radical	anion	electron affinity (kcal/mol)
C=Cc1cccc([N]C)c1	C=Cc1cccc([N-]C)c1	39.8
C=CC[N]c1ccccc1	C=CC[N-]c1ccccc1	40.4
C=CC[N]c1cccc([N+](=O)[O-])c1	C=CC[N-]c1cccc([N+](=O)[O-])c1	55.1